Vibrations, computed (gas phase, harmonic)

N[C@@H]1CSCC[C@H]2CCCC[C@@]21/C=N/O, C11H20N2OS:

Frequencies (harmonic, cm-1): 56, 72, 102, 120, 138, 163, 195, 222, 242, 262, 284, 286, 311, 327, 373, 391, 398, 408, 424, 460, 504, 552, 557, 585, 627, 695, 725, 755, 815, 831, 870, 877, 882, 902, 917, 948, 967, 972, 983, 1009, 1023, 1035, 1065, 1094, 1102, 1107, 1118, 1125, 1163, 1171, 1198, 1213, 1231, 1250, 1268, 1280, 1292, 1302, 1312, 1324, 1329, 1354, 1360, 1372, 1384, 1391, 1395, 1400, 1422, 1440, 1461, 1491, 1492, 1495, 1501, 1504, 1513, 1662, 1691, 3007, 3015, 3021, 3026, 3028, 3037, 3047, 3053, 3060, 3064, 3069, 3075, 3079, 3098, 3107, 3112, 3128, 3476, 3579, 3844
Zero-point energy: 193.7 kcal/mol
Entropy at 298.15 K (vibrations below 60 cm^-1 counted as 60): 502.0 J/(mol K)
Rotational constants (GHz): 0.647, 0.469, 0.391

CP(C)/C=C/C=C/CF, C7H12FP:

Frequencies (harmonic, cm-1): 39, 58, 77, 123, 172, 182, 201, 211, 226, 274, 280, 357, 375, 436, 667, 689, 722, 754, 795, 828, 853, 894, 925, 949, 968, 973, 1024, 1044, 1124, 1154, 1207, 1274, 1302, 1314, 1319, 1328, 1333, 1424, 1467, 1468, 1477, 1482, 1508, 1637, 1711, 3024, 3027, 3039, 3081, 3095, 3112, 3112, 3130, 3130, 3138, 3153, 3179
Zero-point energy: 108.4 kcal/mol
Entropy at 298.15 K (vibrations below 60 cm^-1 counted as 60): 449.0 J/(mol K)
Rotational constants (GHz): 3.928, 0.392, 0.390

CP(C)/C=C/C=C\CF, C7H12FP:

Frequencies (harmonic, cm-1): 25, 46, 84, 96, 154, 189, 196, 211, 253, 267, 327, 348, 376, 500, 607, 688, 722, 741, 809, 826, 849, 894, 928, 968, 974, 993, 1019, 1023, 1060, 1148, 1224, 1266, 1286, 1314, 1325, 1334, 1394, 1446, 1467, 1467, 1476, 1482, 1516, 1626, 1697, 3025, 3027, 3059, 3092, 3113, 3113, 3127, 3131, 3132, 3153, 3168, 3180
Zero-point energy: 108.6 kcal/mol
Entropy at 298.15 K (vibrations below 60 cm^-1 counted as 60): 449.2 J/(mol K)
Rotational constants (GHz): 3.480, 0.416, 0.408

CP(C)/C=C\C=C/CF, C7H12FP:

Frequencies (harmonic, cm-1): 20, 45, 55, 112, 174, 192, 206, 221, 232, 274, 289, 395, 473, 514, 659, 688, 719, 725, 737, 813, 833, 892, 924, 969, 979, 993, 1010, 1024, 1052, 1131, 1228, 1266, 1288, 1315, 1329, 1361, 1407, 1452, 1467, 1467, 1477, 1482, 1516, 1612, 1696, 3024, 3027, 3059, 3104, 3113, 3113, 3125, 3130, 3131, 3162, 3167, 3184
Zero-point energy: 108.7 kcal/mol
Entropy at 298.15 K (vibrations below 60 cm^-1 counted as 60): 447.1 J/(mol K)
Rotational constants (GHz): 3.975, 0.436, 0.426

Clc1ccc(CSCC2CC2)cc1, C11H13ClS:

Frequencies (harmonic, cm-1): 27, 42, 57, 97, 118, 142, 218, 239, 265, 320, 341, 356, 402, 417, 435, 502, 637, 655, 709, 723, 762, 788, 807, 830, 832, 842, 846, 867, 903, 952, 969, 988, 1008, 1035, 1049, 1080, 1119, 1120, 1125, 1143, 1190, 1195, 1207, 1218, 1225, 1261, 1264, 1287, 1312, 1337, 1410, 1431, 1464, 1468, 1475, 1518, 1529, 1620, 1644, 3035, 3051, 3091, 3104, 3141, 3146, 3169, 3176, 3188, 3211, 3212, 3228, 3241
Zero-point energy: 132.7 kcal/mol
Entropy at 298.15 K (vibrations below 60 cm^-1 counted as 60): 477.1 J/(mol K)
Rotational constants (GHz): 1.082, 0.313, 0.276

CN(C)[C@@H](O)CC(=O)CCCl, C7H14ClNO2:

Frequencies (harmonic, cm-1): 21, 36, 82, 94, 110, 131, 219, 222, 240, 274, 289, 324, 351, 355, 437, 497, 514, 587, 597, 642, 691, 808, 849, 889, 926, 993, 1024, 1039, 1064, 1076, 1106, 1120, 1122, 1180, 1190, 1203, 1226, 1249, 1293, 1327, 1336, 1356, 1388, 1394, 1432, 1443, 1449, 1474, 1484, 1488, 1492, 1506, 1512, 1528, 1759, 2997, 3007, 3026, 3040, 3052, 3084, 3088, 3094, 3103, 3118, 3123, 3130, 3171, 3781
Zero-point energy: 133.3 kcal/mol
Entropy at 298.15 K (vibrations below 60 cm^-1 counted as 60): 473.5 J/(mol K)
Rotational constants (GHz): 1.717, 0.431, 0.397